Calculated bond dissociation enthalpies (isolated molecules, 298.15 K, machine-learned potential, ±0.5 kcal/mol):

**CS(=O)CCC1CO1**

{"bond": "C-H", "radicals_formed": "CS(=O)CCC1[CH]O1 + hydrogen atom ([H])", "bond_dissociation_enthalpy_kcal_per_mol": 104.0}
{"bond": "C-H", "radicals_formed": "CS(=O)CC[C]1CO1 + hydrogen atom ([H])", "bond_dissociation_enthalpy_kcal_per_mol": 102.8}
{"bond": "C-H", "radicals_formed": "[CH2]S(=O)CCC1CO1 + hydrogen atom ([H])", "bond_dissociation_enthalpy_kcal_per_mol": 101.1}
{"bond": "C-H", "radicals_formed": "CS(=O)[CH]CC1CO1 + hydrogen atom ([H])", "bond_dissociation_enthalpy_kcal_per_mol": 98.8}
{"bond": "C-H", "radicals_formed": "CS(=O)C[CH]C1CO1 + hydrogen atom ([H])", "bond_dissociation_enthalpy_kcal_per_mol": 96.8}
{"bond": "C-C", "radicals_formed": "[CH2]CS(C)=O + [CH]1CO1", "bond_dissociation_enthalpy_kcal_per_mol": 95.1}
{"bond": "C-C", "radicals_formed": "[CH2]S(C)=O + [CH2]C1CO1", "bond_dissociation_enthalpy_kcal_per_mol": 87.9}
{"bond": "C-S", "radicals_formed": "C[S]=O + [CH2]CC1CO1", "bond_dissociation_enthalpy_kcal_per_mol": 54.8}
{"bond": "C-S", "radicals_formed": "methyl radical ([CH3]) + O=[S]CCC1CO1", "bond_dissociation_enthalpy_kcal_per_mol": 54.6}

**CS(=O)CCOC(F)(F)F**

{"bond": "C-F", "radicals_formed": "CS(=O)CCO[C](F)F + fluorine atom ([F])", "bond_dissociation_enthalpy_kcal_per_mol": 128.2}
{"bond": "C-O", "radicals_formed": "CS(=O)CC[O] + F[C](F)F", "bond_dissociation_enthalpy_kcal_per_mol": 104.0}
{"bond": "C-H", "radicals_formed": "[CH2]S(=O)CCOC(F)(F)F + hydrogen atom ([H])", "bond_dissociation_enthalpy_kcal_per_mol": 101.5}
{"bond": "C-H", "radicals_formed": "CS(=O)[CH]COC(F)(F)F + hydrogen atom ([H])", "bond_dissociation_enthalpy_kcal_per_mol": 100.0}
{"bond": "C-H", "radicals_formed": "CS(=O)C[CH]OC(F)(F)F + hydrogen atom ([H])", "bond_dissociation_enthalpy_kcal_per_mol": 97.7}
{"bond": "C-O", "radicals_formed": "[CH2]CS(C)=O + [O]C(F)(F)F", "bond_dissociation_enthalpy_kcal_per_mol": 96.4}
{"bond": "C-C", "radicals_formed": "[CH2]S(C)=O + [CH2]OC(F)(F)F", "bond_dissociation_enthalpy_kcal_per_mol": 89.8}
{"bond": "C-S", "radicals_formed": "methyl radical ([CH3]) + O=[S]CCOC(F)(F)F", "bond_dissociation_enthalpy_kcal_per_mol": 54.5}
{"bond": "C-S", "radicals_formed": "C[S]=O + [CH2]COC(F)(F)F", "bond_dissociation_enthalpy_kcal_per_mol": 53.9}

**CS(=O)CCS(C)=O**

{"bond": "C-H", "radicals_formed": "[CH2]S(=O)CCS(C)=O + hydrogen atom ([H])", "bond_dissociation_enthalpy_kcal_per_mol": 101.1}
{"bond": "C-H", "radicals_formed": "CS(=O)[CH]CS(C)=O + hydrogen atom ([H])", "bond_dissociation_enthalpy_kcal_per_mol": 95.6}
{"bond": "C-C", "radicals_formed": "[CH2]S(C)=O + [CH2]S(C)=O", "bond_dissociation_enthalpy_kcal_per_mol": 90.2}
{"bond": "C-S", "radicals_formed": "methyl radical ([CH3]) + CS(=O)CC[S]=O", "bond_dissociation_enthalpy_kcal_per_mol": 54.9}
{"bond": "C-S", "radicals_formed": "C[S]=O + [CH2]CS(C)=O", "bond_dissociation_enthalpy_kcal_per_mol": 53.0}